## Calculated bonds broken and formed (isolated molecules, 298.15 K, bond dissociation enthalpies in kJ/mol, from a machine-learned potential, ±2 kJ/mol)

CC(C=O)CCCN + hydrogen bromide, Br → NCBr + CCC(C)C=O; broken C-C in CC(C=O)CCCN 344.0, Br-H in hydrogen bromide, Br 364.7; formed C-Br in NCBr 285.1, C-H in CCC(C)C=O 424.9; ΔH 708.7 - 710.0 = -1.3 kJ/mol

COOC(=O)COC(C)=O + hydrogen peroxide, OO → COOC(=O)CO + peracetic acid, CC(=O)OO; broken C-O in COOC(=O)COC(C)=O 346.3, O-O in hydrogen peroxide, OO 209.5; formed C-O in COOC(=O)CO 377.7, O-O in peracetic acid, CC(=O)OO 191.6; ΔH 555.8 - 569.3 = -13.5 kJ/mol

COCOC(=O)COOC + methane, C → dimethyl ether, COC + COCOC(=O)CO; broken O-O in COCOC(=O)COOC 167.3, C-H in methane, C 438.0; formed O-C in dimethyl ether, COC 349.5, O-H in COCOC(=O)CO 458.7; ΔH 605.3 - 808.2 = -202.9 kJ/mol

C=CCC(=O)Cc1ccco1 + ammonia, N → 2-aminofuran, Nc1ccco1 + C=CCC(C)=O; broken C-C in C=CCC(=O)Cc1ccco1 443.4, N-H in ammonia, N 448.6; formed C-N in 2-aminofuran, Nc1ccco1 464.3, C-H in C=CCC(C)=O 402.3; ΔH 892.0 - 866.6 = 25.4 kJ/mol